**Proton affinities (computed, gas phase, 298.15 K, machine-learned potential, ±0.5 kcal/mol)**

CC(=O)CS(=O)(=O)NCC=O:

ion formed	atom	proton affinity (kcal/mol)
CC(=[OH+])CS(=O)(=O)NCC=O	O	205.4
CC(=O)CS(=O)(=O)NCC=[OH+]	O	202.6
CC(=O)CS(=O)(=[OH+])NCC=O	O	201.2

CC(=O)CS(=O)(=O)NCCN:

ion formed	atom	proton affinity (kcal/mol)
CC(=O)CS(=O)(=O)NCC[NH3+]	N	229.2

CC(=O)CS(=O)(=O)NCCO:

ion formed	atom	proton affinity (kcal/mol)
CC(=O)CS(=O)(=O)NCC[OH2+]	O	206.0
CC(=O)CS(=O)(=[OH+])NCCO	O	204.6
CC(=[OH+])CS(=O)(=O)NCCO	O	203.4

CC(=O)CS(=O)(=O)NCCc1ccccc1:

ion formed	atom	proton affinity (kcal/mol)
CC(=O)CS(=O)(=[OH+])NCCc1ccccc1	O	206.9
CC(=[OH+])CS(=O)(=O)NCCc1ccccc1	O	203.9